Calculated bond dissociation enthalpies (isolated molecules, 298.15 K, ±0.5 kcal/mol)

C1=CC1C1CC1

bond: radicals formed, bond dissociation enthalpy (kcal/mol)
C-H: [CH]1CC1C1C=C1 + [H], 108.5
C-H: [C]1=CC1C1CC1 + [H], 106.6
C-H: C1=CC1[C]1CC1 + [H], 103.7
C-H: C1=C[C]1C1CC1 + [H], 99.5
C-C: [CH]1C=C1 + [CH]1CC1, 99.3

NNc1cnnnc1S

C-H: NNc1[c]nnnc1S + [H], 106.9
C-N: [NH]N + Sc1[c]cnnn1, 85.7
C-S: NNc1[c]nnnc1 + [SH], 84.0
S-H: NNc1cnnnc1[S] + [H], 82.4
N-H: [NH]Nc1cnnnc1S + [H], 82.3
N-H: N[N]c1cnnnc1S + [H], 77.3
N-N: [NH2] + [NH]c1cnnnc1S, 57.2

CCCOC(=O)C(N)[N+](=O)[O-]

N-H: CCCOC(=O)C([NH])[N+](=O)[O-] + [H], 106.0
C-O: CCC[O] + NC([C]=O)[N+](=O)[O-], 103.1
C-H: [CH2]CCOC(=O)C(N)[N+](=O)[O-] + [H], 102.2
C-H: CC[CH]OC(=O)C(N)[N+](=O)[O-] + [H], 99.2
C-H: C[CH]COC(=O)C(N)[N+](=O)[O-] + [H], 99.2
C-O: [CH2]CC + NC(C([O])=O)[N+](=O)[O-], 95.0
C-C: [CH3] + [CH2]COC(=O)C(N)[N+](=O)[O-], 91.4
C-N: CCCOC(=O)[CH][N+](=O)[O-] + [NH2], 91.3
C-C: [CH2]C + [CH2]OC(=O)C(N)[N+](=O)[O-], 91.1
C-H: CCCOC(=O)[C](N)[N+](=O)[O-] + [H], 82.2
C-C: CCCO[C]=O + N[CH][N+](=O)[O-], 74.4
C-N: CCCOC(=O)[CH]N + O=[N+][O-], 42.6

CSc1cncc(S)c1

C-H: CSc1[c]c(S)cnc1 + [H], 112.3
C-H: CSc1cn[c]c(S)c1 + [H], 107.6
C-H: CSc1[c]ncc(S)c1 + [H], 107.0
C-H: [CH2]Sc1cncc(S)c1 + [H], 94.2
C-S: CSc1c[c]cnc1 + [SH], 87.8
C-S: C[S] + Sc1c[c]cnc1, 86.5
S-H: CSc1cncc([S])c1 + [H], 80.4
C-S: [CH3] + [S]c1cncc(S)c1, 68.1